Computed electron affinities of radicals (gas phase, 298.15 K, ±0.5 kcal/mol)

| radical | anion | electron affinity (kcal/mol) |
| --- | --- | --- |
| N[CH]S(N)(=O)=O | N[CH-]S(N)(=O)=O | 34.5 |
| NC[CH]S(N)(=O)=O | NC[CH-]S(N)(=O)=O | 49.0 |
| [NH]CS(N)(=O)=O | [NH-]CS(N)(=O)=O | 51.4 |
| NS(=O)(=O)[CH]B(O)O | NS(=O)(=O)[CH-]B(O)O | 65.0 |
| NS(=O)(=O)[CH]C(F)F | NS(=O)(=O)[CH-]C(F)F | 66.6 |
| NS(=O)(=O)[CH]C(F)(F)F | NS(=O)(=O)[CH-]C(F)(F)F | 70.2 |
| NS(=O)(=O)[CH]C(=O)O | NS(=O)(=O)[CH-]C(=O)O | 74.9 |
| [NH]S(=O)(=O)CN | [NH-]S(=O)(=O)CN | 77.0 |
| [NH]S(=O)(=O)CCN | [NH-]S(=O)(=O)CCN | 77.4 |
| [NH]S(=O)(=O)CB(O)O | [NH-]S(=O)(=O)CB(O)O | 81.1 |
| [NH]S(=O)(=O)CC(F)F | [NH-]S(=O)(=O)CC(F)F | 83.7 |
| [NH]S(=O)(=O)CC(F)(F)F | [NH-]S(=O)(=O)CC(F)(F)F | 85.9 |
| [NH]S(=O)(=O)CC(=O)O | [NH-]S(=O)(=O)CC(=O)O | 93.9 |
| NS(=O)(=O)CB([O])O | NS(=O)(=O)CB([O-])O | 97.0 |
| NS(=O)(=O)CC([O])=O | NS(=O)(=O)CC(=O)[O-] | 103.9 |